Geometry, computed (isolated molecules, Å, at the energy minimum)

28
C11H15NO
C -0.7656 -0.0602 -1.1104
H 0.9367 -1.6259 -4.7165
H -2.6592 2.0680 3.0984
H -2.2319 2.7636 1.5321
O -0.6245 2.2612 2.7432
N -1.3134 0.3432 1.7373
H -1.8992 -1.5504 1.1769
C 1.4695 -0.9334 -4.0636
H -1.5656 0.6296 -0.8783
H 1.1131 -0.2871 3.0625
H 1.4237 0.0530 -4.5217
H -0.3122 -1.5245 1.9221
C -0.1791 -0.0510 -2.3697
C -0.9706 -0.9815 1.2368
C 1.3044 -1.8021 -1.7034
H 2.5114 -1.2471 -4.0302
H -1.9759 3.7199 3.0215
C -0.3239 -0.9464 -0.1284
H 1.5808 1.4206 2.9948
H 1.5217 0.4403 1.5141
C -0.3844 1.0196 2.2742
H 1.0877 -2.4978 0.3135
C 1.0490 0.6292 2.4772
H -0.5333 0.6472 -3.1178
C 0.7203 -1.8124 -0.4405
C 0.8620 -0.9235 -2.6891
C -1.9625 2.7268 2.5853
H 2.1212 -2.4789 -1.9202

Structure: CO/C(C)=N/Cc1ccc(C)cc1

28
C11H15NO
H 0.2911 1.3858 1.2455
H -0.1924 -0.1389 -5.2431
H 0.3664 1.5183 -4.9587
H -0.6826 3.3371 -1.8293
H 0.9332 -0.7271 -1.3079
C -0.3607 0.7632 -4.6642
H 1.5804 -1.7160 5.1290
H -0.0519 -2.7855 0.4227
C 0.2779 0.3636 1.5931
H -0.0238 -2.4372 5.1578
H 0.1789 -0.7170 5.4935
H 0.5161 0.8859 3.6576
H 0.1687 -3.2881 2.8187
H -1.3679 1.1293 -4.8575
N -0.2322 1.0037 -1.1103
C 0.3712 -1.2368 3.4168
C 0.0824 -1.9748 1.1290
C -0.3299 1.3281 -2.3296
H -0.7863 -1.0175 -1.2354
C 0.5325 -1.5435 4.8794
C 0.2066 -2.2596 2.4823
H -1.4838 2.8410 -3.3297
C 0.4005 0.0745 2.9497
H 0.2510 3.1393 -3.3217
O -0.1993 0.3829 -3.3044
C 0.1196 -0.6600 0.6655
C 0.0121 -0.3982 -0.8161
C -0.5777 2.7474 -2.7326

Structure: CO/C(C)=N\Cc1ccc(C)cc1

29
C11H15NO2
C -3.2906 -3.5247 -1.0467
H 1.0935 0.4563 2.2321
C -1.5129 -1.9769 0.4393
C -2.2161 -1.4609 -0.6424
C 0.4591 1.0806 1.5953
C 2.8698 0.1229 0.3738
H -3.6842 -3.6044 -0.0319
H -2.5968 0.2581 -1.8520
H -0.1299 1.7133 2.2601
H 1.5879 3.5647 -1.2785
O -3.0840 -2.1749 -1.4097
H -2.3664 -4.1006 -1.1219
H -1.6198 -3.0083 0.7370
H 3.2995 4.0407 -1.4833
H -1.0482 1.7193 -0.5784
H 3.1145 -0.0696 1.4176
C -0.4665 0.1866 0.8052
H -4.0186 -3.9163 -1.7491
C 2.2915 1.4973 0.2179
N 1.2372 1.9694 0.7415
H -0.0944 -1.5575 1.9867
O 3.0475 2.2550 -0.6027
C -0.6436 -1.1450 1.1492
C -2.0438 -0.1226 -1.0052
H 3.7701 0.0304 -0.2244
H 2.1426 -0.6242 0.0593
H 2.5106 4.1235 0.1203
C 2.5743 3.5814 -0.8203
C -1.1820 0.6863 -0.2887

Structure: CO/C(C)=N/Cc1ccc(OC)cc1